Effects of one substituent, computed (isolated molecules, 298.15 K, ±0.02 eV)

**Bond dissociation enthalpy**

| substituent | molecule | product | bond dissociation enthalpy (eV) |
| --- | --- | --- | --- |
| methylthio | CSCSCSC | CS[CH]SCSC + [H] | 3.879 |
| amino | CSCSCN | CS[CH]SCN + [H] | 3.895 |
| methyl | CCSCSC | CCS[CH]SC + [H] | 3.898 |
| carbamoyl | CSCSCC(N)=O | CS[CH]SCC(N)=O + [H] | 3.901 |
| tert-butyl | CSCSCC(C)(C)C | CS[CH]SCC(C)(C)C + [H] | 3.905 |
| hydroxymethyl | CSCSCCO | CS[CH]SCCO + [H] | 3.907 |
| cyclopropyl | CSCSCC1CC1 | CS[CH]SCC1CC1 + [H] | 3.932 |
| fluoro | CSCSCF | CS[CH]SCF + [H] | 3.944 |
| bromo | CSCSCBr | CS[CH]SCBr + [H] | 3.960 |
| 2-hydroxyethyl | CSCSCCCO | CS[CH]SCCCO + [H] | 3.960 |
| methylsulfonyl | CSCSCS(C)(=O)=O | CS[CH]SCS(C)(=O)=O + [H] | 3.962 |
| methoxycarbonyl | COC(=O)CSCSC | COC(=O)CS[CH]SC + [H] | 3.971 |

| substituent | molecule | product | bond dissociation enthalpy (eV) |
| --- | --- | --- | --- |
| methylthio | CSCCCCCCl | [CH2]CCCSC + [CH2]Cl | 3.831 |
| phenyl | ClCCCCCc1ccccc1 | [CH2]Cl + [CH2]CCCc1ccccc1 | 3.835 |
| nitro | O=[N+]([O-])CCCCCCl | [CH2]CCC[N+](=O)[O-] + [CH2]Cl | 3.839 |
| mercapto | SCCCCCCl | [CH2]CCCS + [CH2]Cl | 3.839 |
| hydroxymethyl | OCCCCCCCl | [CH2]CCCCO + [CH2]Cl | 3.843 |
| aminomethyl | NCCCCCCCl | [CH2]CCCCN + [CH2]Cl | 3.843 |
| ethynyl | C#CCCCCCCl | C#CCCC[CH2] + [CH2]Cl | 3.844 |
| ethyl | CCCCCCCCl | [CH2]CCCCC + [CH2]Cl | 3.845 |
| methoxy | COCCCCCCl | [CH2]CCCOC + [CH2]Cl | 3.850 |
| methoxycarbonyl | COC(=O)CCCCCCl | [CH2]CCCC(=O)OC + [CH2]Cl | 3.855 |
| acetoxy | CC(=O)OCCCCCCl | [CH2]CCCOC(C)=O + [CH2]Cl | 3.856 |
| carbamoyl | NC(=O)CCCCCCl | [CH2]CCCC(N)=O + [CH2]Cl | 3.866 |

**Proton affinity**

| substituent | molecule | product | proton affinity (eV) |
| --- | --- | --- | --- |
| bromo | CC(=O)C(N)C(=O)OCBr | CC(=O)C(N)C(=[OH+])OCBr | 8.793 |
| mercapto | CC(=O)C(N)C(=O)OCS | CC(=O)C(N)C(=[OH+])OCS | 8.896 |
| acetoxy | CC(=O)OCOC(=O)C(N)C(C)=O | CC(=O)OCOC(=[OH+])C(N)C(C)=O | 8.941 |
| H | COC(=O)C(N)C(C)=O | COC(=[OH+])C(N)C(C)=O | 8.966 |
| methoxycarbonyl | COC(=O)COC(=O)C(N)C(C)=O | COC(=O)COC(=[OH+])C(N)C(C)=O | 9.035 |
| tert-butyl | CC(=O)C(N)C(=O)OCC(C)(C)C | CC(=O)C(N)C(=[OH+])OCC(C)(C)C | 9.106 |
| benzyl | CC(=O)C(N)C(=O)OCCc1ccccc1 | CC(=O)C(N)C(=[OH+])OCCc1ccccc1 | 9.131 |